## Bond dissociation enthalpy by substituent (calculated, gas phase, 298.15 K, ±0.5 kcal/mol)

substituent: molecule, product, bond dissociation enthalpy (kcal/mol)
acetyl: CCCCC(C)=O, [CH2]C + [CH2]CC(C)=O, 88.6
allyl: C=CCCCCC, [CH2]CCC=C + [CH2]C, 88.5
bromo: CCCCBr, [CH2]C + [CH2]CBr, 86.8
isopropyl: CCCCC(C)C, [CH2]C + [CH2]CC(C)C, 88.2
formyl: CCCCC=O, [CH2]C + [CH2]CC=O, 88.5

fluoro: C#Cc1ncccc1F, C#Cc1nc[c]cc1F + [H], 113.5
methylsulfonyl: C#Cc1ncccc1S(C)(=O)=O, C#Cc1nc[c]cc1S(C)(=O)=O + [H], 114.1
acetamido: C#Cc1ncccc1NC(C)=O, C#Cc1nc[c]cc1NC(C)=O + [H], 113.3
tert-butyl: C#Cc1ncccc1C(C)(C)C, C#Cc1nc[c]cc1C(C)(C)C + [H], 113.0
carboxy: C#Cc1ncccc1C(=O)O, C#Cc1nc[c]cc1C(=O)O + [H], 113.9

methyl: CCNC(=O)c1cccc(NC(C)=O)c1, CC[N]C(=O)c1cccc(NC(C)=O)c1 + [H], 106.6
amino: CC(=O)Nc1cccc(C(=O)NCN)c1, CC(=O)Nc1cccc(C(=O)[N]CN)c1 + [H], 107.2
nitro: CC(=O)Nc1cccc(C(=O)NC[N+](=O)[O-])c1, CC(=O)Nc1cccc(C(=O)[N]C[N+](=O)[O-])c1 + [H], 111.5
cyano: CC(=O)Nc1cccc(C(=O)NCC#N)c1, CC(=O)Nc1cccc(C(=O)[N]CC#N)c1 + [H], 107.7
hydroxymethyl: CC(=O)Nc1cccc(C(=O)NCCO)c1, CC(=O)Nc1cccc(C(=O)[N]CCO)c1 + [H], 106.1